Geometry and vibrations (computed, gas phase, Å, at the energy minimum)

C=C(C(C)=O)[C@@]1(O)OC[C@]1(NO)C(=O)C#N, C9H10N2O5

Vibrational wavenumbers, cm⁻¹: 34, 47, 53, 67, 107, 119, 139, 142, 172, 202, 235, 265, 279, 301, 328, 337, 351, 380, 411, 415, 466, 504, 546, 574, 592, 616, 634, 681, 708, 744, 763, 825, 882, 946, 954, 983, 992, 998, 1033, 1048, 1055, 1070, 1098, 1164, 1175, 1186, 1231, 1317, 1333, 1346, 1389, 1396, 1418, 1442, 1477, 1486, 1489, 1516, 1678, 1723, 1766, 2267, 3053, 3084, 3126, 3156, 3160, 3171, 3256, 3488, 3706, 3805
Zero-point energy: 119.9 kcal/mol
Entropy at 298.15 K (vibrations below 60 cm^-1 counted as 60): 534.3 J/(mol K)
Rotational constants (GHz): 0.700, 0.534, 0.444

26
C=C(C(C)=O)[C@@]1(O)OC[C@]1(NO)C(=O)C#N C9H10N2O5
N 1.0642 -1.1606 0.3137
H 1.0647 2.4982 -2.7679
O 1.8675 -2.0884 1.0619
H -1.3374 -1.3463 2.7500
C -0.0624 1.4241 -1.3362
C -0.9210 0.2502 -1.0150
C 0.7674 0.2712 2.2364
N 3.1413 1.1994 1.5624
H 0.9488 0.7520 -3.0982
O 0.2446 2.1992 -0.4438
O 0.3058 0.5472 3.3118
H -1.1962 1.8587 0.8482
C 0.4128 1.6313 -2.7444
H 2.7577 -1.7481 0.9316
C -1.1379 -0.0004 0.4549
H -0.7229 -2.6459 1.6622
H -1.3397 -0.3376 -2.9989
H -0.4363 1.7957 -3.4075
O -1.7201 1.0816 1.0916
C -1.4795 -0.5283 -1.9449
C 2.0829 0.8158 1.8303
H 0.5811 -1.7408 -0.3651
O -1.9023 -1.1548 0.7300
C 0.0901 -0.6209 1.2323
C -0.9704 -1.5918 1.7564
H -2.1028 -1.3609 -1.6518

CN(C)[C@@H](C/N=C(\C#N)c1n[nH]nc1Br)c1nnno1, C9H10BrN9O

Vibrational wavenumbers, cm⁻¹: 10, 29, 34, 43, 54, 91, 103, 116, 138, 143, 172, 202, 236, 244, 255, 265, 302, 318, 328, 351, 365, 410, 424, 470, 484, 539, 550, 560, 654, 666, 683, 700, 712, 738, 753, 804, 868, 968, 977, 990, 995, 1042, 1067, 1071, 1079, 1098, 1110, 1127, 1181, 1194, 1196, 1217, 1250, 1266, 1291, 1318, 1331, 1354, 1388, 1409, 1428, 1440, 1452, 1478, 1487, 1503, 1506, 1508, 1514, 1527, 1533, 1571, 1680, 2275, 2968, 2984, 3048, 3073, 3084, 3098, 3122, 3128, 3147, 3667
Zero-point energy: 134.3 kcal/mol
Entropy at 298.15 K (vibrations below 60 cm^-1 counted as 60): 597.2 J/(mol K)
Rotational constants (GHz): 0.495, 0.149, 0.128

30
CN(C)[C@@H](C/N=C(\C#N)c1n[nH]nc1Br)c1nnno1 C9H10BrN9O
H -0.6874 -1.0296 2.1809
N -2.9949 -0.6479 0.5937
N 2.3961 0.8539 4.1354
H -0.8916 1.0140 1.4518
N -3.0255 0.4275 -4.1228
N 1.3822 1.0711 3.2238
H 0.8115 -1.9422 2.4584
H 2.5216 -2.0131 0.6116
C 1.8100 0.5067 2.1374
H 2.0539 -1.3123 -0.9543
N 3.3450 0.2163 3.6433
H -0.4372 -2.5642 1.3635
N 0.6471 -0.9852 0.5567
Br 0.3625 2.2306 -3.7179
H 1.2355 -2.7562 -0.3524
N -3.0220 0.2188 -2.8263
H 0.2359 2.3335 1.1075
C -1.8858 0.7935 -2.4216
C -1.2471 1.3313 -3.5579
N -0.5015 1.4472 -0.6022
H 1.7776 0.6625 0.0381
O 3.0043 -0.0506 2.2782
N -1.9926 1.0855 -4.6284
C 0.0607 -1.6602 1.7072
C -2.3450 -0.0305 -0.1382
C 1.6786 -1.8060 -0.0597
C 1.0846 0.3747 0.8303
C -1.5041 0.7783 -1.0114
C -0.0964 1.3499 0.7825
H -3.7758 0.1027 -4.7070

COC(=O)[SiH2]OCc1ccc(C)cc1, C10H14O3Si

Vibrational wavenumbers, cm⁻¹: 14, 16, 38, 54, 62, 87, 128, 146, 155, 156, 245, 286, 295, 343, 370, 380, 415, 448, 463, 478, 567, 650, 708, 723, 756, 766, 778, 811, 836, 858, 861, 885, 966, 970, 989, 991, 993, 1024, 1042, 1065, 1117, 1132, 1178, 1201, 1203, 1228, 1237, 1252, 1269, 1331, 1352, 1407, 1418, 1446, 1468, 1495, 1496, 1502, 1506, 1517, 1556, 1625, 1666, 1730, 2262, 2293, 3041, 3063, 3065, 3108, 3116, 3130, 3147, 3167, 3172, 3181, 3184, 3189
Zero-point energy: 139.1 kcal/mol
Entropy at 298.15 K (vibrations below 60 cm^-1 counted as 60): 530.3 J/(mol K)
Rotational constants (GHz): 0.939, 0.368, 0.307

28
COC(=O)[SiH2]OCc1ccc(C)cc1 C10H14O3Si
C -1.2419 -0.1180 0.9842
H 2.7790 -1.4981 2.3959
C -2.6365 -1.1120 -2.9785
C -1.0384 0.7589 -0.0771
H -3.5987 -1.6204 -2.9498
C 2.3782 0.8579 1.0058
H 4.8745 1.6910 -0.8598
C 4.0093 1.9674 -0.2690
O 0.4810 -0.5937 2.6353
Si 1.7254 -0.8341 1.6182
C -0.6900 0.1814 2.3473
H -0.5121 1.6887 0.0959
H -2.0911 -2.0005 1.5659
H -2.9113 -2.5527 -0.6920
H -2.7355 -0.2260 -3.6023
C -1.5011 0.4434 -1.3522
H -1.9243 -1.7816 -3.4618
H -1.3396 1.1380 -2.1666
C -1.9233 -1.3127 0.7468
O 3.4766 0.7337 0.2352
O 1.8730 1.9288 1.2597
H 4.2949 2.6179 0.5533
C -2.1711 -0.7521 -1.5962
H -0.4383 1.2378 2.4309
H 1.3855 -1.6171 0.4174
C -2.3809 -1.6240 -0.5246
H -1.4119 -0.0755 3.1205
H 3.2686 2.4735 -0.8826

CCO[C@@H]1CC[C@@H](C(C)=O)[C@H]2C[C@@H](Cl)CS[C@@H]21, C13H21ClO2S

Vibrational wavenumbers, cm⁻¹: 36, 48, 61, 67, 86, 107, 126, 145, 146, 165, 194, 210, 241, 254, 262, 266, 321, 342, 357, 365, 392, 418, 435, 474, 507, 559, 599, 641, 707, 747, 780, 802, 816, 824, 847, 876, 888, 907, 923, 958, 973, 980, 1019, 1023, 1028, 1063, 1073, 1097, 1120, 1133, 1143, 1153, 1156, 1164, 1191, 1199, 1208, 1219, 1253, 1263, 1265, 1288, 1305, 1310, 1313, 1334, 1342, 1355, 1368, 1372, 1385, 1388, 1392, 1395, 1410, 1416, 1446, 1469, 1474, 1480, 1485, 1492, 1494, 1507, 1509, 1534, 1769, 2991, 3008, 3021, 3026, 3033, 3037, 3040, 3046, 3050, 3051, 3057, 3063, 3088, 3089, 3102, 3105, 3110, 3126, 3131, 3136, 3158
Zero-point energy: 204.6 kcal/mol
Entropy at 298.15 K (vibrations below 60 cm^-1 counted as 60): 574.1 J/(mol K)
Rotational constants (GHz): 0.454, 0.290, 0.210

38
CCO[C@@H]1CC[C@@H](C(C)=O)[C@H]2C[C@@H](Cl)CS[C@@H]21 C13H21ClO2S
H 1.4419 2.1026 1.5532
C -0.2242 -1.6705 -0.6393
H -2.9724 0.0055 -2.9547
C 1.7087 1.1269 1.1466
C -1.6806 -1.6483 -2.5055
C -2.3336 -0.7010 -3.4814
H -0.8937 -2.9950 0.9353
C -0.9902 -0.9744 1.6988
H -2.9424 -1.2539 -4.1950
H -0.6433 3.1126 0.7755
C 0.9659 -0.8684 -0.1508
H -2.1596 -2.0224 0.2114
H -2.2501 2.9633 1.4664
C -1.1274 -1.9963 0.5642
C 3.4846 0.0198 -0.3119
H 3.7570 -0.6747 0.4844
H 1.4034 -1.4258 0.6837
C -0.7941 0.4233 1.1280
H 4.3694 0.2186 -0.9130
H -0.1488 -1.2213 2.3477
Cl 4.2477 2.0545 1.2781
H 0.3811 1.1415 -0.5394
C 2.9474 1.3079 0.2813
H -0.9404 3.6235 2.4644
H 2.7462 2.0197 -0.5172
H 0.1251 -2.5958 -1.1103
S 2.2631 -0.7423 -1.4049
C 0.5506 0.5240 0.3443
H -1.0418 -2.3689 -3.0281
H -1.5865 0.6124 0.3982
O -0.7587 1.2553 3.3668
H -1.8729 -0.9959 2.3365
H -2.4385 -2.2159 -1.9544
O -0.8907 -0.8830 -1.6144
C -1.1852 2.8962 1.6961
H -1.5765 -0.1418 -4.0273
H 1.9526 0.4872 1.9993
C -0.8931 1.5006 2.1876

CO[C@@H]1CO[C@@H](OC(C)=O)C1, C7H12O4

Vibrational wavenumbers, cm⁻¹: 21, 50, 71, 94, 125, 144, 196, 222, 255, 321, 400, 435, 472, 524, 604, 661, 712, 773, 846, 881, 940, 943, 980, 996, 1027, 1039, 1071, 1095, 1116, 1149, 1173, 1188, 1209, 1233, 1265, 1275, 1303, 1329, 1352, 1382, 1398, 1412, 1421, 1476, 1480, 1485, 1488, 1503, 1515, 1518, 1814, 2998, 3020, 3057, 3062, 3064, 3078, 3140, 3143, 3144, 3146, 3158, 3180
Zero-point energy: 120.9 kcal/mol
Entropy at 298.15 K (vibrations below 60 cm^-1 counted as 60): 448.0 J/(mol K)
Rotational constants (GHz): 2.929, 0.540, 0.521

23
CO[C@@H]1CO[C@@H](OC(C)=O)C1 C7H12O4
H 1.0990 1.1725 -0.9563
O -0.7766 -1.3671 -0.7227
O -0.8677 -2.6085 2.1907
H -0.0883 -0.8885 -2.5913
H 2.1616 -2.4228 2.1764
C 1.3840 -2.1130 2.8728
H -1.8313 -0.9111 0.9285
C 0.1118 0.7832 -1.2232
H -0.6678 3.3301 -3.0983
H 1.7017 -1.1800 3.3316
C 0.1825 -0.7097 -1.5551
H -1.8322 1.1400 -0.3853
H 0.6884 3.2136 -1.9538
C 0.1069 -1.9119 2.1144
C -0.3290 2.8750 -2.1727
C -0.9200 -0.6037 0.4277
H -0.9857 3.1922 -1.3580
H 1.2404 -2.8808 3.6246
H -0.5335 1.5065 0.7731
O -0.3649 1.4773 -2.3566
H 1.1756 -1.1126 -1.3560
O 0.1944 -0.8202 1.3136
C -0.8492 0.8395 -0.0240

CC(C)(C)[C@@]12CCNCN(C(N)=O)[C@@H]1NC[C@H]2O, C12H24N4O2

Vibrational wavenumbers, cm⁻¹: 69, 82, 103, 132, 146, 164, 222, 231, 231, 239, 252, 288, 296, 305, 332, 334, 355, 370, 384, 394, 400, 414, 449, 471, 486, 516, 536, 555, 558, 582, 605, 632, 638, 656, 770, 779, 787, 791, 844, 860, 872, 910, 934, 949, 954, 966, 970, 989, 1011, 1023, 1031, 1048, 1053, 1068, 1095, 1128, 1134, 1150, 1156, 1166, 1203, 1218, 1237, 1250, 1256, 1262, 1266, 1294, 1302, 1315, 1332, 1340, 1368, 1382, 1393, 1401, 1402, 1406, 1423, 1430, 1442, 1453, 1475, 1481, 1488, 1496, 1501, 1506, 1508, 1525, 1526, 1528, 1535, 1549, 1641, 1751, 2991, 3027, 3030, 3036, 3042, 3052, 3065, 3087, 3088, 3094, 3096, 3099, 3100, 3104, 3117, 3140, 3141, 3161, 3180, 3507, 3529, 3580, 3674, 3768
Zero-point energy: 236.5 kcal/mol
Entropy at 298.15 K (vibrations below 60 cm^-1 counted as 60): 531.7 J/(mol K)
Rotational constants (GHz): 0.623, 0.388, 0.354

42
CC(C)(C)[C@@]12CCNCN(C(N)=O)[C@@H]1NC[C@H]2O C12H24N4O2
N 2.3324 0.3227 0.5850
C 1.5363 -1.5898 -0.3410
H -0.6679 -0.5822 2.7291
C 0.8275 2.2937 -1.0886
N -0.9053 3.6992 0.4063
H 0.6184 -0.3099 -2.2038
C -2.2055 -0.7410 0.6298
H 2.3078 -1.8640 1.3919
H 1.3872 -2.2356 -1.2051
H 1.1335 3.3397 -1.0569
H -1.8861 -3.3359 0.6868
H 1.6915 1.7042 -1.3976
H -1.7499 1.1088 -0.9524
C -0.2337 -0.3450 -1.5187
H -1.2320 -2.8949 -0.8799
H -0.1537 -3.4885 0.3914
H 3.6159 -1.0089 -0.4292
C -0.8491 -1.4499 0.7289
H 2.5810 -0.0827 -1.5262
H -1.6483 4.1175 0.9380
C -0.4143 2.5626 1.0104
H 2.8596 1.1809 0.6369
O 1.9134 -2.4389 0.7266
H -1.2794 -2.2246 2.6815
C 0.8853 0.5219 0.6806
H -2.6107 -0.7521 -0.3816
C 0.2720 -0.7021 -0.0877
C -1.0296 -2.8762 0.1917
C 2.6327 -0.5547 -0.5385
O -0.7145 2.2375 2.1474
C -0.5515 -1.5459 2.2341
H -1.0522 3.6477 -0.5931
H 0.4359 -1.9442 2.4433
H 0.5894 0.5069 1.7210
N 0.4711 1.8469 0.2301
C -1.0610 0.9273 -1.7710
H 0.0279 2.1949 -2.9582
N -0.3058 2.1615 -2.0038
H -0.8282 -1.1942 -1.8563
H -2.1499 0.2871 0.9895
H -1.6743 0.7695 -2.6586
H -2.9159 -1.2690 1.2676